**Computed bond dissociation enthalpies (gas phase, 298.15 K, some bonds left out, from a machine-learned potential, ±0.4 kcal/mol)**

**O=NCCC1CO1**

{"bond": "C-N", "radicals_formed": "[N]=O + [CH2]CC1CO1", "bond_dissociation_enthalpy_kcal_per_mol": 40.2}
{"bond": "C-C", "radicals_formed": "[CH2]N=O + [CH2]C1CO1", "bond_dissociation_enthalpy_kcal_per_mol": 58.0}
{"bond": "C-C", "radicals_formed": "[CH2]CN=O + [CH]1CO1", "bond_dissociation_enthalpy_kcal_per_mol": 94.9}
{"bond": "C-H", "radicals_formed": "O=N[CH]CC1CO1 + [H] (hydrogen atom)", "bond_dissociation_enthalpy_kcal_per_mol": 69.4}
{"bond": "C-H", "radicals_formed": "O=NC[CH]C1CO1 + [H] (hydrogen atom)", "bond_dissociation_enthalpy_kcal_per_mol": 95.6}
{"bond": "C-H", "radicals_formed": "O=NCC[C]1CO1 + [H] (hydrogen atom)", "bond_dissociation_enthalpy_kcal_per_mol": 102.7}
{"bond": "C-H", "radicals_formed": "O=NCCC1[CH]O1 + [H] (hydrogen atom)", "bond_dissociation_enthalpy_kcal_per_mol": 104.0}

**O=NCCCCO**

{"bond": "C-N", "radicals_formed": "[N]=O + [CH2]CCCO", "bond_dissociation_enthalpy_kcal_per_mol": 40.6}
{"bond": "C-C", "radicals_formed": "[CH2]N=O + [CH2]CCO", "bond_dissociation_enthalpy_kcal_per_mol": 60.4}
{"bond": "C-C", "radicals_formed": "[CH2]CN=O + [CH2]CO", "bond_dissociation_enthalpy_kcal_per_mol": 88.5}
{"bond": "C-C", "radicals_formed": "[CH2]CCN=O + [CH2]O", "bond_dissociation_enthalpy_kcal_per_mol": 86.8}
{"bond": "C-O", "radicals_formed": "[CH2]CCCN=O + [OH] (hydroxyl radical)", "bond_dissociation_enthalpy_kcal_per_mol": 94.4}
{"bond": "C-H", "radicals_formed": "O=N[CH]CCCO + [H] (hydrogen atom)", "bond_dissociation_enthalpy_kcal_per_mol": 70.1}
{"bond": "C-H", "radicals_formed": "O=NCC[CH]CO + [H] (hydrogen atom)", "bond_dissociation_enthalpy_kcal_per_mol": 100.4}
{"bond": "C-H", "radicals_formed": "O=NCCC[CH]O + [H] (hydrogen atom)", "bond_dissociation_enthalpy_kcal_per_mol": 94.9}
{"bond": "O-H", "radicals_formed": "[O]CCCCN=O + [H] (hydrogen atom)", "bond_dissociation_enthalpy_kcal_per_mol": 105.5}

**O=NCCCO**

{"bond": "C-N", "radicals_formed": "[N]=O + [CH2]CCO", "bond_dissociation_enthalpy_kcal_per_mol": 40.5}
{"bond": "C-C", "radicals_formed": "[CH2]N=O + [CH2]CO", "bond_dissociation_enthalpy_kcal_per_mol": 60.5}
{"bond": "C-C", "radicals_formed": "[CH2]CN=O + [CH2]O", "bond_dissociation_enthalpy_kcal_per_mol": 85.5}
{"bond": "C-O", "radicals_formed": "[CH2]CCN=O + [OH] (hydroxyl radical)", "bond_dissociation_enthalpy_kcal_per_mol": 94.5}
{"bond": "C-H", "radicals_formed": "O=N[CH]CCO + [H] (hydrogen atom)", "bond_dissociation_enthalpy_kcal_per_mol": 69.0}
{"bond": "C-H", "radicals_formed": "O=NC[CH]CO + [H] (hydrogen atom)", "bond_dissociation_enthalpy_kcal_per_mol": 98.2}
{"bond": "C-H", "radicals_formed": "O=NCC[CH]O + [H] (hydrogen atom)", "bond_dissociation_enthalpy_kcal_per_mol": 95.2}
{"bond": "O-H", "radicals_formed": "[O]CCCN=O + [H] (hydrogen atom)", "bond_dissociation_enthalpy_kcal_per_mol": 105.4}